# Geometry and vibrations, computed (isolated molecules, Å, at the energy minimum)

## C#C[C@H](F)Cc1ccc(Cl)cc1, C10H8ClF

20
C#C[C@H](F)Cc1ccc(Cl)cc1
H 0.874 2.649 1.672
C -0.533 0.274 -0.321
C 0.462 -1.741 -1.432
H 3.978 -1.110 -0.365
H -0.038 -2.372 -0.695
H -1.278 -0.717 -2.068
H 0.218 0.180 -2.333
C -1.801 0.566 1.725
H -2.319 -0.810 0.173
F 0.455 -2.437 -2.635
C 1.845 -1.510 -1.019
C 0.184 1.889 1.337
Cl -1.120 2.318 3.662
H -2.639 0.310 2.356
C 2.978 -1.292 -0.672
C 0.359 1.253 0.114
C -1.611 -0.058 0.498
H 1.203 1.519 -0.507
C -0.321 -0.446 -1.623
C -0.896 1.536 2.134

Frequencies (harmonic, cm-1): 33, 54, 67, 128, 188, 222, 259, 294, 337, 374, 416, 440, 504, 552, 566, 643, 652, 684, 688, 731, 820, 838, 842, 863, 963, 981, 1002, 1037, 1062, 1103, 1120, 1124, 1189, 1198, 1233, 1311, 1317, 1337, 1371, 1384, 1439, 1496, 1533, 1622, 1649, 2181, 3061, 3067, 3121, 3173, 3187, 3212, 3213, 3462
Zero-point energy: 4.051 eV
Entropy at 298.15 K (vibrations below 60 cm^-1 counted as 60): 441.6 J/(mol K)
Rotational constants (GHz): 2.012, 0.366, 0.333

## C#C[C@H](F)Cc1ccc(OC)cc1, C11H11FO

24
C#C[C@H](F)Cc1ccc(OC)cc1
C -1.621 0.277 0.223
C 1.595 0.802 -3.267
H -1.420 2.854 -0.598
H -1.475 1.359 -2.565
C 0.821 -0.662 1.155
H 1.655 1.081 0.235
H -2.579 0.639 -0.127
O -0.388 -2.552 2.099
C -0.531 2.277 -0.856
C 0.835 -3.043 2.609
H 1.543 -3.255 1.805
F -0.806 3.190 -3.021
H -2.460 -1.476 1.151
H 1.284 -2.334 3.307
C -0.464 1.016 -0.042
C 0.746 0.528 0.432
H 2.468 0.323 -3.635
H 1.780 -1.005 1.510
C -0.609 1.988 -2.350
H 0.594 -3.962 3.131
C 0.597 1.343 -2.866
C -0.341 -1.383 1.406
C -1.567 -0.907 0.937
H 0.342 2.902 -0.675

Frequencies (harmonic, cm-1): 32, 45, 68, 98, 138, 199, 221, 240, 266, 305, 347, 375, 424, 461, 518, 539, 554, 586, 646, 647, 682, 728, 773, 819, 830, 848, 862, 949, 975, 1001, 1032, 1060, 1083, 1105, 1129, 1183, 1191, 1197, 1214, 1235, 1290, 1316, 1337, 1349, 1372, 1385, 1455, 1480, 1494, 1506, 1518, 1557, 1631, 1667, 2181, 3022, 3058, 3067, 3090, 3116, 3159, 3169, 3182, 3208, 3221, 3464
Zero-point energy: 5.201 eV
Entropy at 298.15 K (vibrations below 60 cm^-1 counted as 60): 463.8 J/(mol K)
Rotational constants (GHz): 1.885, 0.379, 0.343

## C#CC[C@H](F)C(=O)OC, C6H7FO2

16
C#CC[C@H](F)C(=O)OC
C -0.157 2.180 1.753
O -1.331 -0.931 -0.769
C -0.163 -0.709 -0.573
C -0.198 -0.479 1.912
H -0.750 1.049 -2.418
H 0.817 0.767 -3.230
H -1.229 -0.833 1.920
H 0.288 -0.822 2.825
H -0.141 3.239 1.683
H -0.412 -0.529 -3.152
F 1.840 -0.796 0.739
C -0.176 0.979 1.844
H 0.424 -2.208 0.801
O 0.656 -0.104 -1.421
C 0.506 -1.123 0.726
C 0.027 0.322 -2.638

Frequencies (harmonic, cm-1): 38, 65, 122, 143, 166, 199, 283, 328, 338, 358, 501, 600, 619, 649, 667, 820, 847, 884, 968, 1026, 1078, 1136, 1186, 1220, 1255, 1304, 1339, 1375, 1399, 1466, 1483, 1498, 1506, 1794, 2184, 3068, 3070, 3082, 3119, 3155, 3190, 3466
Zero-point energy: 3.285 eV
Entropy at 298.15 K (vibrations below 60 cm^-1 counted as 60): 407.0 J/(mol K)
Rotational constants (GHz): 2.201, 1.234, 1.106